Conformers (calculated, isolated molecules, atoms numbered as in the SMILES, hydrogens last, machine-learned potential, ±0.004 eV)

Cc1ccc(CC(=O)/C=C/C(F)(F)F)cc1:

conformer,shape,energy above the lowest (eV)
1,C4-C5-C6-C7 113°; C5-C6-C7-O8 115°; C6-C7-C9-C10 -178°; C9-C10-C11-F12 122°,0.000
2,C4-C5-C6-C7 -60°; C5-C6-C7-O8 117°; C6-C7-C9-C10 180°; C9-C10-C11-F12 121°,0.000
3,C4-C5-C6-C7 118°; C5-C6-C7-O8 120°; C6-C7-C9-C10 -177°; C9-C10-C11-F12 0°,0.001
4,C4-C5-C6-C7 -60°; C5-C6-C7-O8 121°; C6-C7-C9-C10 -177°; C9-C10-C11-F12 121°,0.001
5,C4-C5-C6-C7 112°; C5-C6-C7-O8 118°; C6-C7-C9-C10 -179°; C9-C10-C11-F12 119°,0.001

Cc1ccc(CC(=O)/C=C\C(F)(F)F)cc1:

conformer,shape,energy above the lowest (eV)
1,C4-C5-C6-C7 71°; C5-C6-C7-O8 -112°; C6-C7-C9-C10 69°; C9-C10-C11-F12 24°,0.000
2,C4-C5-C6-C7 71°; C5-C6-C7-O8 -108°; C6-C7-C9-C10 69°; C9-C10-C11-F12 -97°,0.000
3,C4-C5-C6-C7 -71°; C5-C6-C7-O8 106°; C6-C7-C9-C10 -67°; C9-C10-C11-F12 95°,0.000
4,C4-C5-C6-C7 122°; C5-C6-C7-O8 126°; C6-C7-C9-C10 147°; C9-C10-C11-F12 -160°,0.026
5,C4-C5-C6-C7 120°; C5-C6-C7-O8 113°; C6-C7-C9-C10 -155°; C9-C10-C11-F12 46°,0.029

Cc1ccc(C(=S)CN(C)C)cc1:

conformer,shape,energy above the lowest (eV)
1,C4-C5-C6-S7 -15°; C5-C6-C8-N9 -56°; C6-C8-N9-C10 -64°,0.000
2,C4-C5-C6-S7 -162°; C5-C6-C8-N9 53°; C6-C8-N9-C10 -175°,0.001
3,C4-C5-C6-S7 29°; C5-C6-C8-N9 82°; C6-C8-N9-C10 -66°,0.084
4,C4-C5-C6-S7 -154°; C5-C6-C8-N9 -122°; C6-C8-N9-C10 67°,0.152